## Tautomeric equilibria (computed, isolated molecules, 298.15 K, from a machine-learned potential, ±0.5 kcal/mol)

tautomer A,tautomer B,ΔH (A to B) (kcal/mol),ΔG (A to B) (kcal/mol),B at equilibrium (%)
O=C(O)C=C(O)CC(O)C(F)F,O=C(O)CC(=O)CC(O)C(F)F,0.9,-0.1,55
O=C(C=C(O)O)CC(O)C(F)F,O=C(O)CC(=O)CC(O)C(F)F,-5.8,-6.8,>99
OC(O)=CC(O)=CC(O)C(F)F,O=C(O)CC(=O)CC(O)C(F)F,-24.8,-25.6,>99
O=C(O)CC(O)=CC(O)C(F)F,O=C(O)CC(=O)CC(O)C(F)F,-9.6,-9.8,>99
CC(=O)OCNC(O)=NCC#N,CC(=O)OCNC(=O)NCC#N,-15.0,-15.0,>99
C=C(O)OCNC(=O)NCC#N,CC(=O)OCNC(=O)NCC#N,-29.2,-28.9,>99
C=C(O)OCN=C(O)NCC#N,CC(=O)OCNC(=O)NCC#N,-41.7,-42.8,>99
C=C(O)OCNC(O)=NCC#N,CC(=O)OCNC(=O)NCC#N,-44.1,-45.0,>99
[N-]=[N+]=CCC=C(O)O,[N-]=[N+]=CCCC(=O)O,-26.1,-25.5,>99